Computed vibrations (isolated molecules, harmonic)

COC[C@@H](CC=O)c1ccncc1, C10H13NO2

Harmonic vibrations (cm^-1): 13, 45, 68, 96, 106, 135, 194, 204, 232, 242, 288, 310, 373, 385, 520, 566, 619, 677, 699, 745, 772, 830, 840, 891, 896, 951, 982, 984, 1006, 1009, 1041, 1086, 1096, 1109, 1133, 1174, 1189, 1214, 1216, 1242, 1250, 1259, 1287, 1312, 1355, 1381, 1404, 1416, 1422, 1446, 1451, 1482, 1500, 1513, 1529, 1534, 1606, 1647, 1778, 2929, 2993, 3001, 3029, 3050, 3058, 3060, 3088, 3142, 3168, 3171, 3187, 3212
Zero-point energy: 5.879 eV
Entropy at 298.15 K (vibrations below 60 cm^-1 counted as 60): 474.4 J/(mol K)
Rotational constants (GHz): 1.255, 0.506, 0.408

COC[C@@H](CCl)CC=O, C6H11ClO2

Harmonic vibrations (cm^-1): 48, 56, 91, 130, 139, 183, 220, 223, 246, 313, 388, 464, 521, 702, 711, 739, 863, 911, 939, 998, 1006, 1083, 1100, 1151, 1183, 1187, 1211, 1234, 1246, 1272, 1295, 1326, 1385, 1401, 1423, 1435, 1454, 1481, 1491, 1501, 1511, 1527, 1780, 2933, 2976, 2998, 3014, 3023, 3050, 3056, 3068, 3119, 3143, 3186
Zero-point energy: 4.534 eV
Entropy at 298.15 K (vibrations below 60 cm^-1 counted as 60): 431.8 J/(mol K)
Rotational constants (GHz): 1.723, 0.844, 0.648